# Bonds broken and formed, computed (gas phase, 298.15 K, bond dissociation enthalpies in kcal/mol, machine-learned potential, ±0.6 kcal/mol)

CC(=O)Oc1ncc(C#N)cn1 + O -> N#CO + CC(=O)Oc1ncccn1; broken C-C in CC(=O)Oc1ncc(C#N)cn1 133.2, O-H in O 118.6; formed C-O in N#CO 117.6, C-H in CC(=O)Oc1ncccn1 115.6; ΔH 251.8 - 233.2 = 18.6 kcal/mol

CC(=O)Oc1ncc(C=O)cn1 + ClCl -> O=Cc1cnc(OC(=O)CCl)nc1 + Cl; broken C-H in CC(=O)Oc1ncc(C=O)cn1 98.8, Cl-Cl in ClCl 57.8; formed C-Cl in O=Cc1cnc(OC(=O)CCl)nc1 75.8, H-Cl in Cl 103.0; ΔH 156.6 - 178.8 = -22.2 kcal/mol

CC(=O)Oc1ncc(CN)cn1 + CCl -> C + CC(=O)Oc1ncc(C(N)Cl)cn1; broken H-C in CC(=O)Oc1ncc(CN)cn1 80.7, C-Cl in CCl 83.6; formed H-C in C 104.7, C-Cl in CC(=O)Oc1ncc(C(N)Cl)cn1 68.7; ΔH 164.3 - 173.4 = -9.1 kcal/mol

CC(=O)Oc1ncc(Cc2ccccc2)cn1 + S -> Sc1ncc(Cc2ccccc2)cn1 + CC(=O)O; broken C-O in CC(=O)Oc1ncc(Cc2ccccc2)cn1 101.2, S-H in S 90.9; formed C-S in Sc1ncc(Cc2ccccc2)cn1 87.3, O-H in CC(=O)O 109.3; ΔH 192.1 - 196.6 = -4.5 kcal/mol

CC(=O)Oc1ncc(N(C)C)cn1 + ClCl -> Cl + CC(=O)Oc1ncc(N(C)C)c(Cl)n1; broken H-C in CC(=O)Oc1ncc(N(C)C)cn1 105.2, Cl-Cl in ClCl 57.8; formed H-Cl in Cl 103.0, C-Cl in CC(=O)Oc1ncc(N(C)C)c(Cl)n1 88.9; ΔH 163.0 - 191.9 = -28.9 kcal/mol